# Computed conformers (isolated molecules, atoms numbered as in the SMILES, hydrogens last, ±0.4 kJ/mol)

## CN(C1CCCC1)[C@@H]1C[C@H]2CCC[C@@H]2N1

conformer,shape,relative energy (kJ/mol)
1,C1-N2-C3-C4 -77°; C1-N2-C8-C9 59°,0.00
2,C1-N2-C3-C4 46°; C1-N2-C8-C9 62°,0.51
3,C1-N2-C3-C4 -61°; C1-N2-C8-C9 59°,4.95
4,C1-N2-C3-C4 178°; C1-N2-C8-C9 61°,5.85
5,C1-N2-C3-C4 -50°; C1-N2-C8-C9 -73°,8.40

## CN(C1CCCC1)[C@@H]1C[C@H]2CCC[C@H]2N1

conformer,shape,relative energy (kJ/mol)
1,C1-N2-C3-C4 54°; C1-N2-C8-C9 51°,0.00
2,C1-N2-C3-C4 -83°; C1-N2-C8-C9 -81°,0.79
3,C1-N2-C3-C4 -153°; C1-N2-C8-C9 76°,2.24
4,C1-N2-C3-C4 -38°; C1-N2-C8-C9 -159°,2.44
5,C1-N2-C3-C4 153°; C1-N2-C8-C9 45°,3.77

## CN(C1CCCC1)[C@@H]1CCC[C@@H]1[Si](C)(C)C

conformer,shape,relative energy (kJ/mol)
1,C1-N2-C3-C4 174°; C1-N2-C8-C9 48°; C11-C12-Si13-C14 65°,0.00
2,C1-N2-C3-C4 65°; C1-N2-C8-C9 -52°; C11-C12-Si13-C14 175°,5.95
3,C1-N2-C3-C4 58°; C1-N2-C8-C9 41°; C11-C12-Si13-C14 -51°,6.53
4,C1-N2-C3-C4 -41°; C1-N2-C8-C9 -166°; C11-C12-Si13-C14 -63°,7.15
5,C1-N2-C3-C4 -81°; C1-N2-C8-C9 42°; C11-C12-Si13-C14 63°,7.26

## CN(C1CCCC1)[C@@H]1CCC[C@@H]2CCC[C@@H]21

conformer,shape,relative energy (kJ/mol)
1,C1-N2-C3-C4 53°; C1-N2-C8-C9 43°; N2 on C8 equatorial; C13 on C12 equatorial; C15 on C16 axial,0.00
2,C1-N2-C3-C4 55°; C1-N2-C8-C9 43°; N2 on C8 equatorial; C13 on C12 equatorial; C15 on C16 axial,1.91
3,C1-N2-C3-C4 -59°; C1-N2-C8-C9 -54°; N2 on C8 equatorial; C13 on C12 equatorial; C15 on C16 axial,2.54
4,C1-N2-C3-C4 -36°; C1-N2-C8-C9 -172°; N2 on C8 equatorial; C13 on C12 equatorial; C15 on C16 axial,8.96
5,C1-N2-C3-C4 57°; C1-N2-C8-C9 -157°; N2 on C8 equatorial; C13 on C12 equatorial; C15 on C16 axial,12.04

## CN(C1CCCC1)[C@@H]1CCC[C@@H]2CCC[C@H]21

conformer,shape,relative energy (kJ/mol)
1,C1-N2-C3-C4 60°; C1-N2-C8-C9 60°; N2 on C8 equatorial; C13 on C12 equatorial; C15 on C16 equatorial,0.00
2,C1-N2-C3-C4 -175°; C1-N2-C8-C9 79°; N2 on C8 equatorial; C13 on C12 equatorial; C15 on C16 equatorial,2.69
3,C1-N2-C3-C4 -82°; C1-N2-C8-C9 -78°; N2 on C8 equatorial; C13 on C12 equatorial; C15 on C16 equatorial,6.63
4,C1-N2-C3-C4 -53°; C1-N2-C8-C9 61°; N2 on C8 equatorial; C13 on C12 equatorial; C15 on C16 equatorial,7.12
5,C1-N2-C3-C4 -84°; C1-N2-C8-C9 41°; N2 on C8 equatorial; C13 on C12 equatorial; C15 on C16 equatorial,8.46

## CN(C1CCCC1)[C@@H]1CCC[C@H]2CCC[C@@H]21

conformer,shape,relative energy (kJ/mol)
1,C1-N2-C3-C4 51°; C1-N2-C8-C9 46°; N2 on C8 axial; C13 on C12 equatorial; C15 on C16 equatorial,0.00
2,C1-N2-C3-C4 -75°; C1-N2-C8-C9 -148°; N2 on C8 axial; C13 on C12 equatorial; C15 on C16 equatorial,2.95
3,C1-N2-C3-C4 -56°; C1-N2-C8-C9 -60°; N2 on C8 axial; C13 on C12 equatorial; C15 on C16 equatorial,4.30
4,C1-N2-C3-C4 -79°; C1-N2-C8-C9 -83°; N2 on C8 axial; C13 on C12 equatorial; C15 on C16 equatorial,4.87
5,C1-N2-C3-C4 -65°; C1-N2-C8-C9 35°; N2 on C8 axial; C13 on C12 equatorial; C15 on C16 equatorial,6.40